**Calculated electron affinities of radicals (gas phase, 298.15 K, from a machine-learned potential, ±0.5 kcal/mol)**

| radical | anion | electron affinity (kcal/mol) |
| --- | --- | --- |
| [NH]CNCF | [NH-]CNCF | 27.0 |
| C=C(C)C([O])(C#N)CO | C=C(C)C([O-])(C#N)CO | 81.2 |
| C=C(C)C(O)(C#N)C[O] | C=C(C)C(O)(C#N)C[O-] | 76.4 |
| [O]B(O)C=CCOO | [O-]B(O)C=CCOO | 77.1 |
| COCC([O])C(O)C=O | COCC([O-])C(O)C=O | 66.6 |
| COCC(O)[C](O)C=O | COCC(O)[C-](O)C=O | 41.8 |
| COCC(O)C([O])C=O | COCC(O)C([O-])C=O | 70.4 |
| [CH2]S(=O)(=O)OCBr | [CH2-]S(=O)(=O)OCBr | 68.5 |
| CCN1CC([NH])CC1=O | CCN1CC([NH-])CC1=O | 30.8 |
| CCN1CC(N)[CH]C1=O | CCN1CC(N)[CH-]C1=O | 39.5 |
| CNC1=C(C)N=C[N]1 | CNc1[n-]cnc1C | 39.1 |
| C=CCS[CH]C(C)=O | C=CCS[CH-]C(C)=O | 44.9 |
| [CH2]C(=O)CSCC=C | C=CCSCC([CH2-])=O | 50.6 |
| C=CC[N]CO | C=CC[N-]CO | 32.4 |
| C=CCNC[O] | C=CCNC[O-] | 48.3 |
| [C]#CC1CC(S)C(=O)O1 | [C-]#CC1CC(S)C(=O)O1 | 87.4 |
| C#CC1C[C](S)C(=O)O1 | C#CC1C[C-](S)C(=O)O1 | 46.1 |
| C#CC1CC([S])C(=O)O1 | C#CC1CC([S-])C(=O)O1 | 66.6 |
| Cc1oc(C#N)cc1[NH] | Cc1oc(C#N)cc1[NH-] | 39.7 |